Relaxed molecules: computed positions (Å); atoms in the order of the SMILES, hydrogens last

O1: at (1.195, -0.352, 2.928)
P2: at (2.219, 0.000, 1.954)
O3: at (2.433, 1.545, 1.731)
O4: at (3.660, -0.548, 2.270)
O5: at (2.035, -0.519, 0.475)
C6: at (0.916, -0.163, -0.277)
C7: at (1.142, 0.419, -1.513)
C8: at (0.047, 0.732, -2.311)
C9: at (-1.244, 0.470, -1.870)
C10: at (-1.456, -0.117, -0.624)
C11: at (-2.855, -0.388, -0.131)
O12: at (-3.730, -0.831, -1.156)
C13: at (-0.364, -0.445, 0.177)
H14: at (2.091, 2.055, 2.471)
H15: at (3.620, -1.255, 2.921)
H16: at (2.155, 0.615, -1.832)
H17: at (0.207, 1.185, -3.280)
H18: at (-2.095, 0.711, -2.492)
H19: at (-2.818, -1.102, 0.694)
H20: at (-3.301, 0.530, 0.249)
H21: at (-3.363, -1.634, -1.529)
H22: at (-0.498, -0.907, 1.145)

Bonds of each atom but hydrogen, with their lengths:
O1: P2 1.456
P2: O1 1.456, O3 1.576, O4 1.574, O5 1.578
O3: P2 1.576, H14 0.962
O4: P2 1.574, H15 0.962
O5: P2 1.578, C6 1.394
C6: O5 1.394, C7 1.385, C13 1.387
C7: C6 1.385, C8 1.391, H16 1.080
C8: C7 1.391, C9 1.389, H17 1.082
C9: C8 1.389, C10 1.394, H18 1.081
C10: C9 1.394, C11 1.508, C13 1.393
C11: C10 1.508, O12 1.419, H19 1.092, H20 1.089
O12: C11 1.419, H21 0.958
C13: C6 1.387, C10 1.393, H22 1.081

Double bond: O1=P2
Aromatic bonds: C6:C7, C6:C13, C7:C8, C8:C9, C9:C10, C10:C13

SMILES: O=P(O)(O)Oc1cccc(CO)c1


C1: at (-0.437, -2.792, 0.168)
C2: at (-0.535, -2.028, -1.118)
O3: at (-0.778, -2.548, -2.185)
C4: at (-0.314, -0.537, -1.058)
C5: at (-0.373, 0.225, -2.220)
C6: at (-0.153, 1.583, -2.073)
N7: at (0.084, 2.148, -0.885)
C8: at (0.111, 1.323, 0.163)
C9: at (0.369, 1.952, 1.485)
C10: at (1.035, 1.196, 2.548)
O11: at (-0.369, 1.424, 2.585)
N12: at (-0.064, 0.000, 0.133)
H13: at (0.567, -2.692, 0.578)
H14: at (-1.115, -2.371, 0.907)
H15: at (-0.666, -3.836, -0.021)
H16: at (-0.577, -0.238, -3.171)
H17: at (-0.169, 2.251, -2.925)
H18: at (0.452, 3.030, 1.456)
H19: at (1.319, 0.173, 2.343)
H20: at (1.610, 1.734, 3.291)

Bonds of each atom but hydrogen, with their lengths:
C1: C2 1.499, H13 1.089, H14 1.088, H15 1.085
C2: C1 1.499, O3 1.212, C4 1.508
O3: C2 1.212
C4: C2 1.508, C5 1.391, N12 1.330
C5: C4 1.391, C6 1.384, H16 1.077
C6: C5 1.384, N7 1.337, H17 1.083
N7: C6 1.337, C8 1.334
C8: N7 1.334, C9 1.487, N12 1.335
C9: C8 1.487, C10 1.465, O11 1.426, H18 1.082
C10: C9 1.465, O11 1.423, H19 1.081, H20 1.083
O11: C9 1.426, C10 1.423
N12: C4 1.330, C8 1.335

Double bond: C2=O3
Aromatic bonds: C4:C5, C4:N12, C5:C6, C6:N7, N7:C8, C8:N12

SMILES: CC(=O)c1ccnc([C@@H]2CO2)n1